**Geometry and vibrations of CCO[C@H]1Cc2ccccc2N(CO)C1, C12H17NO2 (computed, isolated molecules, Å, at the energy minimum)**

Harmonic vibrations (cm^-1): 43, 45, 72, 86, 99, 137, 159, 245, 260, 266, 296, 304, 332, 377, 396, 445, 460, 480, 541, 551, 560, 612, 666, 730, 741, 763, 824, 844, 859, 894, 918, 944, 955, 987, 996, 1019, 1056, 1066, 1085, 1093, 1138, 1143, 1163, 1174, 1181, 1190, 1190, 1211, 1240, 1247, 1283, 1297, 1310, 1312, 1341, 1350, 1378, 1387, 1396, 1408, 1422, 1436, 1448, 1487, 1492, 1496, 1509, 1513, 1532, 1534, 1540, 1628, 1653, 2990, 2995, 3005, 3029, 3035, 3050, 3068, 3089, 3096, 3130, 3131, 3136, 3168, 3186, 3201, 3211, 3816
Zero-point energy: 727.1 kJ/mol
Entropy at 298.15 K (vibrations below 60 cm^-1 counted as 60): 497.8 J/(mol K)
Rotational constants (GHz): 0.991, 0.376, 0.285

32
C12H17NO2
H 2.500 -0.159 2.405
H 0.957 -0.710 3.520
H 0.738 -1.330 -0.830
C -2.471 -0.323 1.841
H 3.138 -0.253 0.761
H -2.278 0.821 -0.584
O 2.474 -2.006 1.463
C 0.947 -0.290 -0.550
N 1.098 -0.126 0.888
H 0.472 2.379 -2.806
C -1.151 -0.736 3.787
H 0.361 0.205 -4.957
C 2.343 -0.594 1.418
H -3.437 -0.210 1.364
O -0.343 0.524 -2.441
H 0.922 1.864 -5.200
H 1.601 1.026 -2.960
C 0.570 1.343 -3.149
C -1.330 -0.186 1.055
C 0.250 1.234 -4.620
H 1.887 0.001 -1.016
C -0.064 -0.316 1.654
H -1.065 -0.952 4.843
H 0.007 1.622 -0.730
H -0.774 1.549 -4.807
H 1.789 -2.348 2.044
H -1.766 -0.817 -0.948
H -3.302 -0.700 3.786
C 0.002 -0.602 3.027
C -1.481 0.096 -0.420
C -2.401 -0.596 3.200
C -0.193 0.589 -1.038